## Reaction energies (calculated, isolated molecules, 298.15 K, machine-learned potential, ±2 kJ/mol)

reaction	ΔH (kJ/mol)
NCC1CCN(F)C(Cl)C1 + hydrogen chloride, Cl = NCC1CCN(F)CC1 + chlorine, ClCl	139.1
CC1CCN(F)CC1 + methylamine, CN = NCC1CCN(F)CC1 + methane, C	-13.0
NCC1CCN(F)CC1Cl + hydrogen chloride, Cl = NCC1CCN(F)CC1 + chlorine, ClCl	130.6
C#CNC(=O)O + NF = C#CNC(=O)NF + water, O	14.7
C=CNC(=O)NF = C#CNC(=O)NF + hydrogen, [H][H]	225.0
aminoacetylene, C#CN + O=C(O)NF = C#CNC(=O)NF + water, O	-2.1
COCC(O)CC(C)(C)C = COC=CCC(C)(C)C + water, O	29.8
COCC(Cl)CC(C)(C)C = COC=CCC(C)(C)C + hydrogen chloride, Cl	43.0
COCC(Br)CC(C)(C)C = COC=CCC(C)(C)C + hydrogen bromide, Br	50.8
COC(Br)C(Br)CC(C)(C)C = COC=CCC(C)(C)C + bromine, BrBr	117.4
COC(CO)NCSC = COC(CO)=NCSC + hydrogen, [H][H]	68.3
COC(C=O)=NCSC + hydrogen, [H][H] = COC(CO)=NCSC	-92.7
COC(CO)=NC(Cl)SC + hydrogen chloride, Cl = COC(CO)=NCSC + chlorine, ClCl	120.2
COC(CO)=NCS(C)=O + water, O = COC(CO)=NCSC + hydrogen peroxide, OO	236.7
C=COC(C=C)C=C + water, O = C=COC(C=C)CCO	-46.8
C=CC(CCO)OC(C)Br = C=COC(C=C)CCO + hydrogen bromide, Br	88.3
C=COC(CCO)CCBr = C=COC(C=C)CCO + hydrogen bromide, Br	71.3
C=CC(CCO)OC(C)Cl = C=COC(C=C)CCO + hydrogen chloride, Cl	78.1
ethylamine, CCN + CNCC(=O)OC = COC(=O)CNCCN + methane, C	-21.4
COC(=O)CNC(Cl)CN + hydrogen chloride, Cl = COC(=O)CNCCN + chlorine, ClCl	148.9
CNCCN + methyl acetate, COC(C)=O = COC(=O)CNCCN + methane, C	-16.0
COC(=O)CNCC(N)Cl + hydrogen chloride, Cl = COC(=O)CNCCN + chlorine, ClCl	152.4
CCC=NOC(C)=O = C=CC=NOC(C)=O + hydrogen, [H][H]	116.0
CC(=O)ON=CC(C)O = C=CC=NOC(C)=O + water, O	34.5
CC(=O)ON=CC1CC=CCC1 = C=CC=NOC(C)=O + 1,3-butadiene, C=CC=C	154.4
C=CCNOC(C)=O = C=CC=NOC(C)=O + hydrogen, [H][H]	66.3
ethane, CC + COCBr = COC(C)Br + methane, C	-33.9
COC(Br)CCl + hydrogen chloride, Cl = COC(C)Br + chlorine, ClCl	110.1
COC(C)Cl + hydrogen bromide, Br = COC(C)Br + hydrogen chloride, Cl	-6.7
COC(C)N + hydrogen bromide, Br = COC(C)Br + ammonia, N	-13.4
ClPC(Cl)Br + hydrogen chloride, Cl = ClPCBr + chlorine, ClCl	101.7
ClCPCl + hydrogen bromide, Br = ClPCBr + hydrogen chloride, Cl	-13.2
NCPCl + hydrogen bromide, Br = ClPCBr + ammonia, N	-16.9
CCCC=CCBr = CCCC#CCBr + hydrogen, [H][H]	172.4
CCCC#CCCl + hydrogen bromide, Br = CCCC#CCBr + hydrogen chloride, Cl	-12.1
CCCC#CCN + hydrogen bromide, Br = CCCC#CCBr + ammonia, N	-16.4
CC(Cl)CC#CCBr + hydrogen chloride, Cl = CCCC#CCBr + chlorine, ClCl	130.5
ethylene, C=C + CCB(C)C = C=CCB(C)C + methane, C	-26.7
CB(C)CCCCl = C=CCB(C)C + hydrogen chloride, Cl	59.4
CB(C)CC(Br)CBr = C=CCB(C)C + bromine, BrBr	127.1